**Bonds broken and formed (computed, isolated molecules, 298.15 K, bond dissociation enthalpies in kcal/mol, machine-learned potential, ±0.6 kcal/mol)**

COC(=O)CC(=O)OO[N+](=O)[O-] + Cl -> O=C(CCl)OO[N+](=O)[O-] + COC=O
Broken: C-C in COC(=O)CC(=O)OO[N+](=O)[O-] 86.7, Cl-H in Cl 103.0
Formed: C-Cl in O=C(CCl)OO[N+](=O)[O-] 74.4, C-H in COC=O 99.4
ΔH = 189.7 - 173.8 = 15.9 kcal/mol